Calculated bond strengths (isolated molecules, 298.15 K, from a machine-learned potential, ±1.8 kJ/mol)

Fc1ccsc1

| bond | radicals formed | bond dissociation enthalpy (kJ/mol) |
| --- | --- | --- |
| C-F | [F] (fluorine atom) + [c]1ccsc1 | 525 |
| C-H | Fc1[c]scc1 + [H] (hydrogen atom) | 503 |
| C-H | Fc1c[c]sc1 + [H] (hydrogen atom) | 493 |
| C-H | Fc1[c]csc1 + [H] (hydrogen atom) | 490 |

Fc1cscc1Br

| bond | radicals formed | bond dissociation enthalpy (kJ/mol) |
| --- | --- | --- |
| C-F | [F] (fluorine atom) + Brc1[c]csc1 | 525 |
| C-H | Fc1[c]scc1Br + [H] (hydrogen atom) | 503 |
| C-H | Fc1cs[c]c1Br + [H] (hydrogen atom) | 500 |
| C-Br | Fc1[c]csc1 + [Br] (bromine atom) | 350 |

Fc1cscc1C1CC1

| bond | radicals formed | bond dissociation enthalpy (kJ/mol) |
| --- | --- | --- |
| C-F | [F] (fluorine atom) + [c]1cscc1C1CC1 | 522 |
| C-H | Fc1[c]scc1C1CC1 + [H] (hydrogen atom) | 502 |
| C-H | Fc1cs[c]c1C1CC1 + [H] (hydrogen atom) | 492 |
| C-C | Fc1[c]csc1 + [CH]1CC1 | 489 |
| C-H | Fc1cscc1C1[CH]C1 + [H] (hydrogen atom) | 454 |
| C-H | Fc1cscc1[C]1CC1 + [H] (hydrogen atom) | 412 |

Fc1cscc1Cl

| bond | radicals formed | bond dissociation enthalpy (kJ/mol) |
| --- | --- | --- |
| C-F | [F] (fluorine atom) + Clc1[c]csc1 | 524 |
| C-H | Fc1[c]scc1Cl + [H] (hydrogen atom) | 503 |
| C-H | Fc1cs[c]c1Cl + [H] (hydrogen atom) | 501 |
| C-Cl | Fc1[c]csc1 + [Cl] (chlorine atom) | 409 |